**Computed enthalpies of isomers (gas phase, 298.15 K)**

C6H11NO3S (±0.2 kcal/mol)

| isomer | relative enthalpy (kcal/mol) |
| --- | --- |
| C=C(C)/C(CS(C)(=O)=O)=N/O | 0.0 |
| C=C(C)/C(CS(C)(=O)=O)=N\O | 3.4 |

C18H25N5O (±1 kcal/mol)

| isomer | relative enthalpy (kcal/mol) |
| --- | --- |
| C[C@H]1NCCC[C@H]1[C@H](C)CNC(=O)Nc1ncnc2ccccc12 | 0.0 |
| CN[C@H](N)c1cc(NC(C)(C)C)c(NC(=O)c2ccccc2)cn1 | 19.6 |
| O=C(N[C@H]1CC[C@H]2CCNCCC[C@@H]2C1)c1cccc2nn[nH]c12 | 35.0 |
| c1cc(Oc2c[nH]c(CN[C@H]3CNC[C@@H]4CCCC[C@@H]43)n2)ccn1 | 39.4 |
| CN(c1cnc2ccccc2n1)[C@H]1NC[C@H]2CCCCCN[C@H]2O1 | 42.8 |
| C=CCCc1cnc(CC2CCNCC2)n1[C@H](O)c1cnccn1 | 54.7 |
| O=C(N[C@H]1CCCCc2nncnc21)N[C@]12CC[C@@H]1C[C@@H]1C[C@@H]1C2 | 76.1 |
| CC(C)(C)c1cccc(Cc2cc(N(N)CN)ccc2/C=N/O)n1 | 82.2 |

C16H19N3O3S (±0.3 kcal/mol)

| isomer | relative enthalpy (kcal/mol) |
| --- | --- |
| O=S(=O)(N[C@H]1CC[C@@H](OCc2ccncn2)C1)c1ccccc1 | 0.0 |
| O=S(=O)(N[C@H]1CC[C@H](OCc2ccncn2)C1)c1ccccc1 | 2.3 |

C5H7NO2 (±0.4 kcal/mol)

| isomer | relative enthalpy (kcal/mol) |
| --- | --- |
| COC(=O)CCC#N | 0.0 |
| COc1nc(C)co1 | 14.3 |
| C=C[C@H]1C(=O)N[C@H]1O | 19.2 |
| COCc1cnco1 | 26.1 |
| C1CC([C@H]2CO2)=NO1 | 71.3 |
| C#CC/C(CO)=N\O | 80.2 |

C15H19N3OS (±0.3 kcal/mol)

| isomer | relative enthalpy (kcal/mol) |
| --- | --- |
| COc1csc([C@H](N)CC[C@H]2CCc3nnccc32)c1 | 0.0 |
| COc1csc([C@H](N)CC[C@@H]2CCc3nnccc32)c1 | 0.1 |

C5H11NO4 (±0.5 kcal/mol)

| isomer | relative enthalpy (kcal/mol) |
| --- | --- |
| COC(O)(O)CNC(C)=O | 0.0 |
| N[C@](O)(CCCO)C(=O)O | 0.4 |
| COC[C@](N)(O)CC(=O)O | 8.9 |
| COCC[C@](N)(O)C(=O)O | 9.9 |
| COC[C@](N)(O)C(=O)OC | 24.1 |